Computed enthalpies of isomers (isolated molecules, 298.15 K, ±1.1 kJ/mol)

C6H14N2O

isomer: ΔH relative to the lowest isomer listed (kJ/mol)
CC(=O)NCC[C@H](C)N: 0
CN(C)C/N=C/CCO: 169

C11H10N2O3

CO/C=N/OC(=O)Cc1ccc(C#N)cc1: 0
CO/C=N\OC(=O)Cc1ccc(C#N)cc1: 13

C9H9F3Si

FC(F)(F)/C=C/c1cccc([SiH3])c1: 0
FC(F)(F)/C=C\c1cccc([SiH3])c1: 17